Proton affinities (calculated, isolated molecules, 298.15 K, ±3 kJ/mol):

**CS(=O)(=O)CC(=O)c1cccc(N)c1**

ion formed,atom,proton affinity (kJ/mol)
CS(=O)(=O)CC(=[OH+])c1cccc(N)c1,O,875.5
CS(=O)(=O)CC(=O)c1cccc([NH3+])c1,N,867.3

**CS(=O)(=O)CC(=O)c1cccc(O)c1**

ion formed,atom,proton affinity (kJ/mol)
CS(=O)(=O)CC(=[OH+])c1cccc(O)c1,O,859.9
CS(=O)(=O)CC(=O)c1cccc([OH2+])c1,O,733.6

**CS(=O)(=O)CC(=O)c1cccc(S)c1**

ion formed,atom,proton affinity (kJ/mol)
CS(=O)(=O)CC(=[OH+])c1cccc(S)c1,O,829.7
CS(=O)(=O)CC(=O)c1cccc([SH2+])c1,S,776.5

**CS(=O)(=O)CC(=O)c1cccc([N+](=O)[O-])c1**

ion formed,atom,proton affinity (kJ/mol)
CS(=O)(=O)CC(=[OH+])c1cccc([N+](=O)[O-])c1,O,826.0
CS(=O)(=[OH+])CC(=O)c1cccc([N+](=O)[O-])c1,O,822.5

**CS(=O)(=O)c1cccc(C(=O)CBr)c1**

ion formed,atom,proton affinity (kJ/mol)
CS(=O)(=O)c1cccc(C(=[OH+])CBr)c1,O,828.3
CS(=O)(=[OH+])c1cccc(C(=O)CBr)c1,O,816.4

**CS(=O)(=O)c1cccc(C(=O)CC(=O)O)c1**

ion formed,atom,proton affinity (kJ/mol)
CS(=O)(=O)c1cccc(C(=[OH+])CC(=O)O)c1,O,863.0
CS(=O)(=[OH+])c1cccc(C(=O)CC(=O)O)c1,O,823.5

**CS(=O)(=O)c1cccc(C(=O)CC(F)(F)F)c1**

ion formed,atom,proton affinity (kJ/mol)
CS(=O)(=[OH+])c1cccc(C(=O)CC(F)(F)F)c1,O,811.1
CS(=O)(=O)c1cccc(C(=[OH+])CC(F)(F)F)c1,O,808.5

**CS(=O)(=O)c1cccc(C(=O)CC(N)=O)c1**

ion formed,atom,proton affinity (kJ/mol)
CS(=O)(=O)c1cccc(C(=O)CC(N)=[OH+])c1,O,900.2
CS(=O)(=[OH+])c1cccc(C(=O)CC(N)=O)c1,O,853.0